Computed electron affinities of radicals (isolated molecules, 298.15 K, machine-learned potential, ±2 kJ/mol)

radical: anion; electron affinity (kJ/mol)
CN(C)[C](O)C(=O)OCN: CN(C)[C-](O)C(=O)OCN; 104
CN(C)[C](O)C(=O)OCc1ccccc1: CN(C)[C-](O)C(=O)OCc1ccccc1; 109
CN(C)[C](O)C(=O)OCF: CN(C)[C-](O)C(=O)OCF; 126
CN(C)[C](O)C(=O)OCO: CN(C)[C-](O)C(=O)OCO; 130
CN(C)C([O])C(=O)OCN: CN(C)C([O-])C(=O)OCN; 256
CN(C)C([O])C(=O)OCc1ccccc1: CN(C)C([O-])C(=O)OCc1ccccc1; 268
CN(C)C([O])C(=O)OCO: CN(C)C([O-])C(=O)OCO; 268
CN(C)C([O])C(=O)OCF: CN(C)C([O-])C(=O)OCF; 272